Distorted molecules, calculated positions (Å) and forces (meV/Å, ±9). Atoms in the order of the SMILES, hydrogens last

## OC[C@@H](CC(F)F)C(F)F

Energy above the relaxed shape: 1464 meV

O1: at (0.557, -1.215, 1.377); force (1342, -2077, 5414)
C2: at (-0.049, 0.023, 1.431); force (-794, 2026, 231)
C3: at (-0.582, 0.295, 0.093); force (-1916, -307, -4240)
C4: at (0.433, -0.008, -1.123); force (-1314, 6054, 1462)
C5: at (1.694, 0.775, -0.869); force (1045, 512, 1313)
F6: at (1.478, 2.138, -0.579); force (-242, -883, -1297)
F7: at (2.579, 0.622, -1.892); force (-524, 611, -197)
C8: at (-1.852, -0.667, -0.199); force (2883, 1276, -1589)
F9: at (-2.302, -0.407, -1.505); force (272, -370, 1322)
F10: at (-2.813, -0.364, 0.634); force (-1361, 36, 873)
H11: at (0.782, -1.461, 2.441); force (-787, 769, -4596)
H12: at (0.625, 0.857, 1.665); force (222, -321, 343)
H13: at (-0.945, 0.145, 2.074); force (665, -584, 329)
H14: at (-0.942, 1.363, -0.018); force (305, -1258, 298)
H15: at (0.071, 0.312, -2.104); force (-358, -229, 359)
H16: at (0.673, -0.956, -1.093); force (1196, -4889, -151)
H17: at (2.261, 0.517, 0.017); force (-193, -782, 161)
H18: at (-1.557, -1.729, -0.138); force (-440, 414, -33)

## CS(=O)(=O)C(=O)/C=C/[C@@H](O)C(N)=O

Energy above the relaxed shape: 4465 meV

C1: at (3.135, 0.130, 2.046); force (669, -7198, -6715)
S2: at (1.653, 0.594, 1.201); force (3232, -1491, -1869)
O3: at (0.541, 0.187, 1.947); force (-1965, -631, 1312)
O4: at (1.811, 1.933, 0.786); force (-146, 1659, -360)
C5: at (1.798, -0.491, -0.369); force (3985, -2476, 1656)
O6: at (2.852, -1.232, -0.474); force (-4558, 3249, 64)
C7: at (0.575, -0.502, -1.124); force (4193, -5223, -3201)
C8: at (-0.395, 0.255, -0.919); force (-7333, 7104, 892)
C9: at (-1.822, 0.358, -1.683); force (3962, -3404, 1532)
O10: at (-1.758, -0.564, -2.717); force (13, 760, -1344)
C11: at (-2.821, -0.231, -0.754); force (10571, 8376, 8918)
N12: at (-2.637, 0.060, 0.667); force (-7748, -2428, -1342)
O13: at (-3.710, -0.789, -1.005); force (-12593, -8294, -5504)
H14: at (3.120, -0.973, 2.375); force (-519, 1498, -666)
H15: at (4.075, 0.169, 1.457); force (-967, 598, 98)
H16: at (3.156, 0.616, 2.830); force (344, 5194, 7522)
H17: at (0.516, -1.289, -1.950); force (39, 1056, 1192)
H18: at (-0.484, 1.198, -0.263); force (1144, -1833, -397)
H19: at (-1.980, 1.390, -1.830); force (-396, 1140, -948)
H20: at (-2.629, -0.956, -2.763); force (-387, -295, -299)
H21: at (-3.579, -0.284, 1.352); force (4197, 1346, -2930)
H22: at (-1.850, 0.310, 1.077); force (4263, 1294, 2392)

## CC(C)(C)C[C@@H](O)[C@@H](O)CO

Energy above the relaxed shape: 6288 meV

C1: at (-0.993, 2.031, -0.935); force (-14035, 1096, -4041)
C2: at (-1.272, 1.098, -0.024); force (-2549, -5654, 7842)
C3: at (-2.694, 0.549, -0.035); force (-4327, 1407, 1644)
C4: at (-1.102, 1.624, 1.419); force (1753, -3652, 1290)
C5: at (-0.485, -0.163, -0.129); force (1866, -1011, 2427)
C6: at (1.006, -0.005, 0.124); force (2045, -126, -1756)
O7: at (1.400, -0.277, 1.428); force (-17503, -3679, -2636)
C8: at (1.868, -0.936, -0.764); force (-254, 81, -3513)
O9: at (3.260, -0.610, -0.558); force (-555, -2257, 1578)
C10: at (1.549, -2.491, -0.756); force (1755, 4742, 5859)
O11: at (1.968, -2.899, 0.588); force (740, -621, 1001)
H12: at (-1.265, 1.671, -1.930); force (-135, 286, -248)
H13: at (-0.235, 2.443, -1.007); force (13446, 6189, -588)
H14: at (-1.722, 3.000, -0.677); force (1366, -2253, -1001)
H15: at (-3.033, 0.164, -1.005); force (225, 141, 34)
H16: at (-2.992, -0.341, 0.776); force (1195, 2595, -1936)
H17: at (-3.504, 1.561, 0.216); force (2166, -3029, -696)
H18: at (-1.753, 2.366, 1.719); force (-1134, 2040, 97)
H19: at (-0.040, 1.827, 1.585); force (-262, 639, 125)
H20: at (-1.305, 0.783, 2.209); force (304, 1149, -1585)
H21: at (-0.594, -0.524, -1.076); force (-110, -823, -3061)
H22: at (-0.869, -1.040, 0.458); force (269, 1148, 122)
H23: at (1.383, 1.016, -0.178); force (-632, -715, 358)
H24: at (2.139, -0.130, 1.645); force (16466, 3768, 3897)
H25: at (1.778, -0.653, -1.845); force (-638, 144, 758)
H26: at (3.518, -1.353, 0.049); force (249, 1018, -636)
H27: at (2.104, -3.027, -1.398); force (1874, -1717, -2321)
H28: at (0.561, -2.688, -0.749); force (-3378, -393, -915)
H29: at (1.737, -2.302, 1.356); force (-207, -512, -2099)

## COC/C=C\[C@@H](C=O)P(C)C

Energy above the relaxed shape: 315 meV

C1: at (-3.171, 1.865, -0.393); force (671, -12, -277)
O2: at (-2.318, 0.813, -0.902); force (-675, 671, 687)
C3: at (-1.957, -0.054, 0.158); force (-744, -933, -385)
C4: at (-1.128, -1.183, -0.390); force (-1994, 1204, -404)
C5: at (0.067, -1.521, -0.003); force (2823, -1402, 540)
C6: at (0.923, -0.892, 1.084); force (-1565, 189, -1066)
C7: at (1.720, -1.881, 1.817); force (1741, -900, 1293)
O8: at (2.070, -2.970, 1.394); force (-456, 682, 149)
P9: at (2.132, 0.383, 0.439); force (560, 327, 689)
C10: at (0.970, 1.598, -0.268); force (1892, 1003, -804)
C11: at (2.786, -0.469, -1.042); force (-853, 782, -909)
H12: at (-2.621, 2.485, 0.354); force (-351, -456, -383)
H13: at (-3.395, 2.492, -1.261); force (-104, -133, 279)
H14: at (-4.108, 1.485, 0.065); force (551, 11, -289)
H15: at (-2.891, -0.473, 0.594); force (375, 134, -76)
H16: at (-1.452, 0.485, 0.936); force (381, 414, 480)
H17: at (-1.617, -1.714, -1.191); force (36, -202, -139)
H18: at (0.572, -2.390, -0.487); force (-522, 778, 379)
H19: at (0.302, -0.339, 1.795); force (188, 11, 45)
H20: at (2.142, -1.529, 2.823); force (-598, -263, -939)
H21: at (1.611, 2.315, -0.882); force (-787, -841, 714)
H22: at (0.282, 1.130, -0.921); force (-915, -346, -684)
H23: at (0.478, 2.195, 0.480); force (-193, 51, 367)
H24: at (3.505, 0.195, -1.549); force (-87, -329, 391)
H25: at (3.249, -1.398, -0.750); force (189, -251, -18)
H26: at (1.968, -0.640, -1.772); force (438, -187, 358)

## O=C(CCc1ccccc1)OC(=O)CB(O)O

Energy above the relaxed shape: 566 meV

O1: at (-1.798, -0.262, 1.404); force (139, 96, -21)
C2: at (-0.661, -0.180, 1.772); force (-30, -730, 179)
C3: at (0.184, -1.298, 2.311); force (-54, -15, 51)
C4: at (1.565, -1.360, 1.651); force (8, 25, -30)
C5: at (1.486, -1.335, 0.145); force (-2, -13, 13)
C6: at (2.100, -0.317, -0.580); force (11, 28, 7)
C7: at (2.003, -0.270, -1.968); force (17, 24, 16)
C8: at (1.281, -1.242, -2.647); force (-18, -35, -19)
C9: at (0.665, -2.266, -1.934); force (12, 23, 11)
C10: at (0.769, -2.311, -0.549); force (-37, -48, -3)
O11: at (0.024, 1.003, 1.776); force (77, -791, -366)
C12: at (-0.551, 1.964, 1.032); force (-443, 7209, 4826)
O13: at (-0.693, 3.107, 1.671); force (475, -4749, -2925)
C14: at (-0.926, 1.836, -0.335); force (-86, -994, -1513)
B15: at (-2.466, 2.140, -0.591); force (-258, 176, 148)
O16: at (-3.151, 3.065, 0.127); force (49, -152, -162)
O17: at (-3.075, 1.486, -1.612); force (61, -33, -21)
H18: at (0.291, -1.150, 3.387); force (1, -7, -11)
H19: at (-0.381, -2.214, 2.153); force (8, 17, 11)
H20: at (2.061, -2.272, 1.989); force (-1, 5, 4)
H21: at (2.167, -0.519, 1.991); force (4, -7, 6)
H22: at (2.653, 0.450, -0.051); force (3, -4, -9)
H23: at (2.486, 0.528, -2.514); force (-4, -3, 6)
H24: at (1.197, -1.205, -3.724); force (1, 1, 1)
H25: at (0.102, -3.028, -2.456); force (-2, 4, -1)
H26: at (0.283, -3.112, -0.005); force (13, 24, -9)
H27: at (-0.645, 0.848, -0.687); force (-120, -55, -390)
H28: at (-0.365, 2.578, -0.912); force (6, 4, 95)
H29: at (-2.607, 3.470, 0.810); force (160, -5, 100)
H30: at (-3.989, 1.763, -1.709); force (6, 4, 8)

## COC[C@@H]1CC[C@@H](C)C1=O

Energy above the relaxed shape: 1391 meV

C1: at (-2.521, 1.729, -1.683); force (-534, 2101, 537)
O2: at (-1.472, 0.981, -1.238); force (2530, -604, 822)
C3: at (-0.523, 1.743, -0.489); force (-922, 2715, -2255)
C4: at (0.546, 0.930, 0.007); force (-873, -3095, 1934)
C5: at (1.249, -0.009, -0.938); force (3445, 921, 1425)
C6: at (1.628, -1.248, -0.043); force (1553, -1461, -2883)
C7: at (0.458, -1.529, 0.840); force (-2389, 2054, -2334)
C8: at (0.591, -2.358, 2.075); force (-1336, -937, -1417)
C9: at (-0.081, -0.054, 1.037); force (-1752, -1437, 4675)
O10: at (-0.844, 0.171, 2.045); force (2657, 148, -4102)
H11: at (-3.067, 2.127, -0.776); force (280, 91, -1073)
H12: at (-3.148, 1.014, -2.157); force (-786, -118, -810)
H13: at (-2.179, 2.588, -2.375); force (-707, -1208, 922)
H14: at (-1.043, 2.277, 0.311); force (16, -52, 116)
H15: at (0.001, 2.525, -1.131); force (-1107, -510, 216)
H16: at (1.219, 1.499, 0.592); force (808, 795, 461)
H17: at (2.166, 0.517, -1.415); force (-1340, -1056, 785)
H18: at (0.622, -0.286, -1.700); force (-1555, -782, -1801)
H19: at (2.499, -1.064, 0.544); force (765, 523, 523)
H20: at (1.980, -2.122, -0.759); force (-968, 1459, 1467)
H21: at (-0.323, -1.899, 0.088); force (540, -42, 1202)
H22: at (0.845, -3.363, 1.703); force (-88, 133, 686)
H23: at (1.364, -1.964, 2.648); force (1376, 463, 1190)
H24: at (-0.342, -2.358, 2.658); force (390, -100, -286)